**Enthalpies of homolysis, calculated (isolated molecules, 298.15 K, some bonds left out, from a machine-learned potential, ±0.5 kcal/mol)**

**CCC=CC(=O)CC1CC1**

{"bond": "C-C", "radicals_formed": "[CH3] + [CH2]C=CC(=O)CC1CC1", "enthalpy_of_homolysis_kcal_per_mol": 72.4}
{"bond": "C-C", "radicals_formed": "CCC=C[C]=O + [CH2]C1CC1", "enthalpy_of_homolysis_kcal_per_mol": 79.7}
{"bond": "C-H", "radicals_formed": "CCC=CC(=O)[CH]C1CC1 + [H]", "enthalpy_of_homolysis_kcal_per_mol": 87.2}
{"bond": "C-C", "radicals_formed": "[CH2]C(=O)C=CCC + [CH]1CC1", "enthalpy_of_homolysis_kcal_per_mol": 92.2}
{"bond": "C-C", "radicals_formed": "[CH]=CCC + O=[C]CC1CC1", "enthalpy_of_homolysis_kcal_per_mol": 96.8}
{"bond": "C-C", "radicals_formed": "[CH2]C + [CH]=CC(=O)CC1CC1", "enthalpy_of_homolysis_kcal_per_mol": 100.6}
{"bond": "C-H", "radicals_formed": "[CH2]CC=CC(=O)CC1CC1 + [H]", "enthalpy_of_homolysis_kcal_per_mol": 102.0}
{"bond": "C-H", "radicals_formed": "CCC=CC(=O)C[C]1CC1 + [H]", "enthalpy_of_homolysis_kcal_per_mol": 106.3}
{"bond": "C-H", "radicals_formed": "CC[C]=CC(=O)CC1CC1 + [H]", "enthalpy_of_homolysis_kcal_per_mol": 107.2}
{"bond": "C-H", "radicals_formed": "CCC=CC(=O)CC1[CH]C1 + [H]", "enthalpy_of_homolysis_kcal_per_mol": 108.8}
{"bond": "C-H", "radicals_formed": "CCC=[C]C(=O)CC1CC1 + [H]", "enthalpy_of_homolysis_kcal_per_mol": 109.5}

**C#Cc1ccc(Cc2ccccc2)cn1**

{"bond": "C-H", "radicals_formed": "C#Cc1ccc([CH]c2ccccc2)cn1 + [H]", "enthalpy_of_homolysis_kcal_per_mol": 82.3}
{"bond": "C-C", "radicals_formed": "C#Cc1ccc([CH2])cn1 + [c]1ccccc1", "enthalpy_of_homolysis_kcal_per_mol": 89.8}
{"bond": "C-C", "radicals_formed": "C#Cc1cc[c]cn1 + [CH2]c1ccccc1", "enthalpy_of_homolysis_kcal_per_mol": 92.0}
{"bond": "C-H", "radicals_formed": "C#Cc1ccc(Cc2ccccc2)[c]n1 + [H]", "enthalpy_of_homolysis_kcal_per_mol": 106.8}
{"bond": "C-H", "radicals_formed": "C#Cc1c[c]c(Cc2ccccc2)cn1 + [H]", "enthalpy_of_homolysis_kcal_per_mol": 112.6}
{"bond": "C-H", "radicals_formed": "C#Cc1ccc(Cc2[c]cccc2)cn1 + [H]", "enthalpy_of_homolysis_kcal_per_mol": 112.6}
{"bond": "C-H", "radicals_formed": "C#Cc1ccc(Cc2c[c]ccc2)cn1 + [H]", "enthalpy_of_homolysis_kcal_per_mol": 112.7}
{"bond": "C-H", "radicals_formed": "C#Cc1ccc(Cc2cc[c]cc2)cn1 + [H]", "enthalpy_of_homolysis_kcal_per_mol": 113.0}
{"bond": "C-H", "radicals_formed": "C#Cc1[c]cc(Cc2ccccc2)cn1 + [H]", "enthalpy_of_homolysis_kcal_per_mol": 113.6}
{"bond": "C-H", "radicals_formed": "[C]#Cc1ccc(Cc2ccccc2)cn1 + [H]", "enthalpy_of_homolysis_kcal_per_mol": 131.9}
{"bond": "C-C", "radicals_formed": "[C]#C + [c]1ccc(Cc2ccccc2)cn1", "enthalpy_of_homolysis_kcal_per_mol": 133.4}

**C=CSC(C=C)c1ccccc1**

{"bond": "C-S", "radicals_formed": "C=C[S] + C=C[CH]c1ccccc1", "enthalpy_of_homolysis_kcal_per_mol": 46.1}
{"bond": "C-H", "radicals_formed": "C=CS[C](C=C)c1ccccc1 + [H]", "enthalpy_of_homolysis_kcal_per_mol": 77.5}
{"bond": "C-C", "radicals_formed": "C=CS[CH]c1ccccc1 + [CH]=C", "enthalpy_of_homolysis_kcal_per_mol": 83.9}
{"bond": "C-C", "radicals_formed": "C=C[CH]SC=C + [c]1ccccc1", "enthalpy_of_homolysis_kcal_per_mol": 84.2}
{"bond": "C-S", "radicals_formed": "[CH]=C + C=CC([S])c1ccccc1", "enthalpy_of_homolysis_kcal_per_mol": 86.1}
{"bond": "C-H", "radicals_formed": "C=[C]SC(C=C)c1ccccc1 + [H]", "enthalpy_of_homolysis_kcal_per_mol": 103.4}
{"bond": "C-H", "radicals_formed": "C=[C]C(SC=C)c1ccccc1 + [H]", "enthalpy_of_homolysis_kcal_per_mol": 107.2}
{"bond": "C-H", "radicals_formed": "[CH]=CSC(C=C)c1ccccc1 + [H]", "enthalpy_of_homolysis_kcal_per_mol": 110.9}
{"bond": "C-H", "radicals_formed": "[CH]=CC(SC=C)c1ccccc1 + [H]", "enthalpy_of_homolysis_kcal_per_mol": 111.8}
{"bond": "C-H", "radicals_formed": "C=CSC(C=C)c1[c]cccc1 + [H]", "enthalpy_of_homolysis_kcal_per_mol": 112.7}
{"bond": "C-H", "radicals_formed": "C=CSC(C=C)c1c[c]ccc1 + [H]", "enthalpy_of_homolysis_kcal_per_mol": 112.7}
{"bond": "C-H", "radicals_formed": "C=CSC(C=C)c1cc[c]cc1 + [H]", "enthalpy_of_homolysis_kcal_per_mol": 113.0}

**CC(O)=COc1ccccc1**

{"bond": "C-O", "radicals_formed": "CC(O)=C[O] + [c]1ccccc1", "enthalpy_of_homolysis_kcal_per_mol": 66.2}
{"bond": "O-H", "radicals_formed": "CC([O])=COc1ccccc1 + [H]", "enthalpy_of_homolysis_kcal_per_mol": 79.0}
{"bond": "C-O", "radicals_formed": "[CH]=C(C)O + [O]c1ccccc1", "enthalpy_of_homolysis_kcal_per_mol": 80.9}
{"bond": "C-H", "radicals_formed": "[CH2]C(O)=COc1ccccc1 + [H]", "enthalpy_of_homolysis_kcal_per_mol": 88.3}
{"bond": "C-C", "radicals_formed": "[CH3] + O[C]=COc1ccccc1", "enthalpy_of_homolysis_kcal_per_mol": 108.2}
{"bond": "C-O", "radicals_formed": "C[C]=COc1ccccc1 + [OH]", "enthalpy_of_homolysis_kcal_per_mol": 112.4}
{"bond": "C-H", "radicals_formed": "CC(O)=[C]Oc1ccccc1 + [H]", "enthalpy_of_homolysis_kcal_per_mol": 112.5}
{"bond": "C-H", "radicals_formed": "CC(O)=COc1c[c]ccc1 + [H]", "enthalpy_of_homolysis_kcal_per_mol": 112.5}
{"bond": "C-H", "radicals_formed": "CC(O)=COc1[c]cccc1 + [H]", "enthalpy_of_homolysis_kcal_per_mol": 113.4}
{"bond": "C-H", "radicals_formed": "CC(O)=COc1cc[c]cc1 + [H]", "enthalpy_of_homolysis_kcal_per_mol": 113.6}

**CN=C(CP(C)C)P(C)C**

{"bond": "C-P", "radicals_formed": "[CH2]C(=NC)P(C)C + C[P]C", "enthalpy_of_homolysis_kcal_per_mol": 64.3}
{"bond": "C-P", "radicals_formed": "CN=[C]CP(C)C + C[P]C", "enthalpy_of_homolysis_kcal_per_mol": 67.5}
{"bond": "C-N", "radicals_formed": "[CH3] + CP(C)CC(=[N])P(C)C", "enthalpy_of_homolysis_kcal_per_mol": 67.6}
{"bond": "C-P", "radicals_formed": "CN=C(CP(C)C)[P]C + [CH3]", "enthalpy_of_homolysis_kcal_per_mol": 71.5}
{"bond": "C-P", "radicals_formed": "CN=C(C[P]C)P(C)C + [CH3]", "enthalpy_of_homolysis_kcal_per_mol": 74.1}
{"bond": "C-C", "radicals_formed": "CN=[C]P(C)C + [CH2]P(C)C", "enthalpy_of_homolysis_kcal_per_mol": 77.3}
{"bond": "C-H", "radicals_formed": "[CH2]N=C(CP(C)C)P(C)C + [H]", "enthalpy_of_homolysis_kcal_per_mol": 85.7}
{"bond": "C-H", "radicals_formed": "CN=C([CH]P(C)C)P(C)C + [H]", "enthalpy_of_homolysis_kcal_per_mol": 87.8}
{"bond": "C-H", "radicals_formed": "[CH2]P(C)CC(=NC)P(C)C + [H]", "enthalpy_of_homolysis_kcal_per_mol": 97.9}
{"bond": "C-H", "radicals_formed": "[CH2]P(C)C(CP(C)C)=NC + [H]", "enthalpy_of_homolysis_kcal_per_mol": 98.4}

**C=Cc1ccccc1C(N)=O**

{"bond": "C-N", "radicals_formed": "C=Cc1ccccc1[C]=O + [NH2]", "enthalpy_of_homolysis_kcal_per_mol": 96.8}
{"bond": "C-C", "radicals_formed": "C=Cc1[c]cccc1 + N[C]=O", "enthalpy_of_homolysis_kcal_per_mol": 97.9}
{"bond": "C-H", "radicals_formed": "C=[C]c1ccccc1C(N)=O + [H]", "enthalpy_of_homolysis_kcal_per_mol": 101.4}
{"bond": "C-H", "radicals_formed": "[CH]=Cc1ccccc1C(N)=O + [H]", "enthalpy_of_homolysis_kcal_per_mol": 110.8}
{"bond": "N-H", "radicals_formed": "C=Cc1ccccc1C([NH])=O + [H]", "enthalpy_of_homolysis_kcal_per_mol": 111.1}
{"bond": "C-H", "radicals_formed": "C=Cc1ccc[c]c1C(N)=O + [H]", "enthalpy_of_homolysis_kcal_per_mol": 111.7}
{"bond": "C-C", "radicals_formed": "[CH]=C + NC(=O)c1[c]cccc1", "enthalpy_of_homolysis_kcal_per_mol": 111.9}
{"bond": "C-H", "radicals_formed": "C=Cc1[c]cccc1C(N)=O + [H]", "enthalpy_of_homolysis_kcal_per_mol": 112.4}
{"bond": "C-H", "radicals_formed": "C=Cc1c[c]ccc1C(N)=O + [H]", "enthalpy_of_homolysis_kcal_per_mol": 112.8}
{"bond": "C-H", "radicals_formed": "C=Cc1cc[c]cc1C(N)=O + [H]", "enthalpy_of_homolysis_kcal_per_mol": 113.1}